Tautomeric equilibria (computed, isolated molecules, 298.15 K, ±0.3 kcal/mol)

tautomer A: tautomer B | ΔH (A to B) (kcal/mol) | ΔG (A to B) (kcal/mol) | B at equilibrium (%)
ONc1nc[nH]n1: ONc1ncn[nH]1 | -1.6 | -1.4 | 91
ONc1nnc[nH]1: ONc1ncn[nH]1 | -6.7 | -6.4 | >99
ON=c1nc[nH][nH]1: ONc1ncn[nH]1 | -16.9 | -17.2 | >99